# Heats of reaction (computed, isolated molecules, 298.15 K, ±3 kJ/mol)

reaction,type,ΔH (kJ/mol),ΔG (kJ/mol)
CCCC(C(=O)O)C(C)C ⇌ CCCCC(C)C + carbon dioxide (O=C=O),loss of carbon dioxide,-24,-70
CCCC(C(=O)O)S(C)=O + chlorine (ClCl) ⇌ CC(Cl)CC(C(=O)O)S(C)=O + hydrogen chloride (Cl),chlorination of a saturated carbon,-129,-124
CCCC(C)C(=O)O + methanol (CO) ⇌ CCCC(C)C(=O)OC + water (O),esterification with methanol,-21,-16
CCCC(O)C(=O)O + chlorine (ClCl) ⇌ CCCC(O)(Cl)C(=O)O + hydrogen chloride (Cl),chlorination of a saturated carbon,-132,-128